**Calculated tautomers (isolated molecules, 298.15 K, machine-learned potential, ±1.7 kJ/mol)**

| tautomer A | tautomer B | ΔH (A to B) (kJ/mol) | ΔG (A to B) (kJ/mol) | B at equilibrium (%) |
| --- | --- | --- | --- | --- |
| COC(O)=CN=CCCl | COC(=O)CN=CCCl | -68 | -69 | >99 |